Calculated proton affinities (isolated molecules, 298.15 K, from a machine-learned potential, ±0.5 kcal/mol):

CC1(N(C(=O)c2occc2S(C)(=O)=O)C(F)(F)F)NCCC(Br)S1

ion formed: atom | proton affinity (kcal/mol)
CC1(N(C(=O)c2occc2S(C)(=O)=O)C(F)(F)F)[NH2+]CCC(Br)S1: N | 222.6
CC1(N(C(=[OH+])c2occc2S(C)(=O)=O)C(F)(F)F)NCCC(Br)S1: O | 208.1

C[Si](C)(C)C=CC=CN

C[Si](C)(C)C=CC=C[NH3+]: N | 211.2

COCC1C=CC2=CC=CC21

C[OH+]CC1C=CC2=CC=CC21: O | 205.1